# Calculated reaction thermochemistry (gas phase, 298.15 K, machine-learned potential, ±3 kJ/mol)

| reaction | type | ΔH (kJ/mol) | ΔG (kJ/mol) |
| --- | --- | --- | --- |
| CSCS(=O)(=O)NCN(C)C + OO -> CN(C)CNS(=O)(=O)CS(C)=O + O | oxidation of the sulfur atom with hydrogen peroxide | -204.2 | -197.1 |
| CSCS(=O)(=O)NCN(C)C + ClCl -> CSC(Cl)S(=O)(=O)NCN(C)C + Cl | chlorination of a saturated carbon | -105.7 | -101.5 |
| CSCS(=O)(=O)NCN(C)C + ClCl -> CSCS(=O)(=O)NCN(C)CCl + Cl | chlorination of a saturated carbon | -137.4 | -134.8 |
| CC=Cc1cccc(SC)c1 + O -> CCC(O)c1cccc(SC)c1 | addition of water to the C=C bond | -31.9 | 16.7 |
| CC=Cc1cccc(SC)c1 + BrBr -> CSc1cccc(C(Br)C(C)Br)c1 | addition of bromine to the C=C bond | -106.1 | -55.8 |
| CC=Cc1cccc(SC)c1 + O -> CSc1cccc(CC(C)O)c1 | addition of water to the C=C bond | -40.3 | 9.0 |
| CC=Cc1cccc(SC)c1 + O[N+](=O)[O-] -> CC=Cc1cc(SC)cc([N+](=O)[O-])c1 + O | nitration of the aromatic ring with nitric acid | -130.3 | -124.1 |
| CCC=CC(=O)OCC(N)=O + O -> CCC=CC(=O)O + NC(=O)CO | hydrolysis of the C(=O)-O bond | 7.1 | -3.1 |
| CCC=CC(=O)OCC(N)=O + O -> CCC=CC(=O)OCC(=O)O + N | hydrolysis of the C(=O)-N bond | 9.5 | 9.0 |
| CCC=CC(=O)OCC(N)=O + Cl -> CCCC(Cl)C(=O)OCC(N)=O | addition of hydrogen chloride to the C=C bond | -41.8 | 0.7 |
| CCC=CC(=O)OCC(N)=O + ClCl -> CC(Cl)C=CC(=O)OCC(N)=O + Cl | chlorination of a saturated carbon | -123.4 | -123.7 |
| C=CC(=N)Cc1cccs1 + Cl -> N=C(CCCl)Cc1cccs1 | addition of hydrogen chloride to the C=C bond | -51.6 | -6.7 |
| C=CC(=N)Cc1cccs1 + C -> C=C + CC(=N)Cc1cccs1 | exchange of groups with methane | 27.4 | 21.3 |
| C=CC(=N)Cc1cccs1 + Br -> N=C(CCBr)Cc1cccs1 | addition of hydrogen bromide to the C=C bond | -62.6 | -18.7 |
| C=CC(=N)Cc1cccs1 + O[N+](=O)[O-] -> C=CC(=N)Cc1ccc([N+](=O)[O-])s1 + O | nitration of the aromatic ring with nitric acid | -108.5 | -102.1 |
| CC(=O)CNC(=O)CN(C)C + ClCl -> CC(=O)CNC(=O)CN(C)CCl + Cl | chlorination of a saturated carbon | -128.6 | -125.9 |
| CC(=O)CNC(=O)CN(C)C + CO -> COC(C)(O)CNC(=O)CN(C)C | addition of methanol to the carbonyl group | -50.8 | 10.3 |
| CC(=O)CNC(=O)CN(C)C + NO -> CC(CNC(=O)CN(C)C)=NO + O | oxime formation | -42.7 | -33.4 |
| CC(=O)CNC(=O)CN(C)C + O -> CN(C)CC(=O)NCC(C)(O)O | hydration of the carbonyl group | -32.3 | 20.3 |
| COC(C[Si](C)(C)C)=NCOC(C)=O + O -> CC(=O)O + COC(C[Si](C)(C)C)=NCO | hydrolysis of the C(=O)-O bond | 14.2 | 5.7 |
| COC(C[Si](C)(C)C)=NCOC(C)=O + ClCl -> CC(=O)OCN=C(C[Si](C)(C)C)OCCl + Cl | chlorination of a saturated carbon | -123.3 | -118.2 |
| COC(C[Si](C)(C)C)=NCOC(C)=O + [H][H] -> COC(C[Si](C)(C)C)NCOC(C)=O | hydrogenation of the C=N bond | -56.4 | -17.4 |
| COC(C[Si](C)(C)C)=NCOC(C)=O + C -> CC[Si](C)(C)C + COC=NCOC(C)=O | exchange of groups with methane | 47.9 | 32.4 |
| CCNC(=S)NF + ClCl -> CC(Cl)NC(=S)NF + Cl | chlorination of a saturated carbon | -122.2 | -119.4 |
| CCNC(=S)NF + C -> CC + CNC(=S)NF | exchange of groups with methane | 18.9 | 14.2 |
| CCNC(=S)NF + ClCl -> FNC(=S)NCCCl + Cl | chlorination of a saturated carbon | -118.9 | -115.9 |
| CC(C)(C)c1cc(S(C)(=O)=O)n[nH]1 + ClCl -> CC(C)(C)c1cc(S(=O)(=O)CCl)n[nH]1 + Cl | chlorination of a saturated carbon | -98.1 | -95.1 |
| CC(C)(C)c1cc(S(C)(=O)=O)n[nH]1 + O[N+](=O)[O-] -> CC(C)(C)c1[nH]nc(S(C)(=O)=O)c1[N+](=O)[O-] + O | nitration of the aromatic ring with nitric acid | -89.3 | -79.8 |
| CC(C)(C)c1cc(S(C)(=O)=O)n[nH]1 + C -> CC + CC(C)c1cc(S(C)(=O)=O)n[nH]1 | exchange of groups with methane | 20.7 | 14.6 |
| CC(C)(C)c1cc(S(C)(=O)=O)n[nH]1 + ClCl -> CC(C)(C)c1[nH]nc(S(C)(=O)=O)c1Cl + Cl | chlorination of the aromatic ring | -99.1 | -95.9 |